Distorted molecules: computed positions (Å) and forces (eV/Å, ±0.009); atoms in the order of the SMILES, hydrogens last

## CC(=O)[C@@H]1CC[C@@H](C(=O)O)C1=O

Energy above the relaxed shape: 1.190 eV

{"atoms": ["C", "C", "O", "C", "C", "C", "C", "C", "O", "O", "C", "O", "H", "H", "H", "H", "H", "H", "H", "H", "H", "H"],
 "positions": [[3.171, -0.534, 0.045], [2.152, 0.566, 0.074], [2.354, 1.641, 0.591], [0.805, 0.251, -0.57], [-0.076, 1.457, -0.869], [-1.51, 0.938, -0.716], [-1.429, 0.016, 0.494], [-2.492, -1.043, 0.57], [-2.997, -1.571, -0.385], [-2.8, -1.355, 1.838], [-0.042, -0.627, 0.363], [0.267, -1.529, 0.821], [3.434, -0.754, -0.991], [2.733, -1.439, 0.467], [4.056, -0.238, 0.598], [0.979, -0.36, -1.461], [0.135, 2.23, -0.13], [0.114, 1.878, -1.853], [-1.806, 0.346, -1.583], [-2.236, 1.736, -0.586], [-1.413, 0.586, 1.427], [-3.442, -2.076, 1.796]],
 "forces": [[0.008, -0.017, 0.029], [-0.233, 0.025, -0.149], [0.065, 0.018, 0.067], [0.246, 0.686, -0.432], [0.1, 0.006, -0.04], [-0.06, -0.015, 0.056], [-0.638, 0.536, -0.142], [0.113, 0.227, -0.09], [-0.028, -0.085, -0.002], [-0.015, -0.059, 0.056], [-5.233, 15.243, -7.733], [5.703, -16.577, 8.415], [0.002, -0.002, 0.002], [0.032, 0.005, -0.009], [0.0, -0.016, 0.006], [-0.015, -0.005, 0.006], [-0.004, -0.006, -0.005], [-0.02, 0.011, -0.002], [-0.008, 0.001, -0.008], [0.0, 0.025, -0.021], [-0.006, 0.002, -0.008], [-0.008, -0.004, 0.004]]}

## NC/C=C/C=C\CO

Energy above the relaxed shape: 1.637 eV

{"atoms": ["N", "C", "C", "C", "C", "C", "C", "O", "H", "H", "H", "H", "H", "H", "H", "H", "H", "H", "H"],
 "positions": [[3.161, -1.432, -0.82], [2.303, -1.267, 0.257], [1.493, 0.02, 0.073], [0.201, 0.06, 0.023], [-0.446, 1.358, -0.267], [-1.863, 1.517, -0.248], [-2.896, 0.364, 0.028], [-3.692, 0.78, 1.208], [2.639, -1.689, -1.738], [3.854, -2.233, -0.601], [1.662, -2.039, 0.434], [2.982, -1.061, 1.244], [2.094, 0.876, -0.175], [-0.375, -0.795, 0.241], [0.125, 2.149, -0.41], [-2.189, 2.484, -0.416], [-3.571, 0.324, -0.746], [-2.465, -0.527, 0.119], [-3.065, 1.015, 1.934]],
 "forces": [[2.282, -2.612, -3.321], [1.121, 4.113, 3.359], [3.232, -1.682, -0.198], [-1.94, 2.328, -0.404], [-6.536, -4.492, 1.291], [3.547, -3.309, 0.237], [0.284, 6.228, 1.894], [1.299, -0.495, -0.096], [1.189, 0.48, 2.259], [-1.566, 1.721, -0.82], [-1.797, -2.262, 0.809], [-1.491, -0.759, -2.109], [0.13, 0.35, 0.029], [-0.679, -0.817, 0.093], [2.588, 3.509, -0.713], [-1.119, 1.631, -0.3], [-1.687, 0.0, -1.702], [1.828, -3.541, 0.809], [-0.683, -0.392, -1.115]]}

## [SiH3][C@H]1C=C[C@H](C2CC2)C=C1

Energy above the relaxed shape: 1.091 eV

{"atoms": ["Si", "C", "C", "C", "C", "C", "C", "C", "C", "C", "H", "H", "H", "H", "H", "H", "H", "H", "H", "H", "H", "H", "H", "H"],
 "positions": [[-2.177, -0.301, -2.705], [-0.68, 0.579, -2.162], [-0.957, 1.453, -0.919], [-0.596, 1.054, 0.36], [0.201, -0.141, 0.618], [1.308, 0.243, 1.573], [1.851, -0.962, 2.452], [0.982, 0.254, 3.085], [0.732, -0.82, -0.595], [0.365, -0.507, -1.835], [-2.007, -1.131, -3.985], [-2.742, -1.121, -1.583], [-3.162, 0.787, -3.077], [-0.34, 1.178, -2.889], [-1.478, 2.327, -1.008], [-0.942, 1.732, 1.214], [-0.49, -0.922, 1.172], [2.025, 0.931, 1.221], [2.888, -0.984, 2.737], [1.355, -1.897, 2.454], [-0.032, -0.012, 3.411], [1.497, 1.027, 3.613], [1.45, -1.594, -0.392], [0.821, -0.937, -2.705]],
 "forces": [[-1.831, -0.133, -0.939], [0.443, -1.794, 4.365], [1.743, -3.533, 1.916], [-1.969, 2.533, -2.056], [-0.953, -1.534, 1.675], [-0.697, -3.237, 2.402], [-0.884, 3.712, 0.524], [0.804, -1.53, -2.098], [-0.187, 0.189, -0.211], [-0.432, 1.264, -0.191], [0.111, 0.369, 0.872], [0.237, 0.156, -0.384], [0.155, -0.501, 0.164], [1.288, 2.109, -2.935], [-1.329, 2.101, -0.514], [0.788, -1.18, -1.152], [1.249, 1.264, -0.703], [0.647, 0.669, -0.31], [0.146, 0.073, -0.082], [-0.481, -0.588, -0.333], [0.526, 0.278, -0.265], [0.172, 0.005, 0.536], [0.268, -0.204, -0.134], [0.185, -0.49, -0.145]]}

## C[S@@](=O)C1=C[C@H](C(=O)O)C1

Energy above the relaxed shape: 7.369 eV

{"atoms": ["C", "S", "O", "C", "C", "C", "C", "O", "O", "C", "H", "H", "H", "H", "H", "H", "H", "H"],
 "positions": [[-0.389, -0.487, -3.007], [1.109, -0.563, -2.063], [1.81, 0.737, -2.596], [0.248, 0.027, -0.764], [0.505, 0.991, 0.296], [-0.428, 0.436, 1.355], [0.232, 0.148, 2.699], [0.54, -0.751, 2.977], [0.315, 1.17, 3.361], [-0.702, -0.856, 0.36], [-0.136, -0.919, -4.033], [-0.84, 0.325, -3.038], [-1.112, -1.457, -2.544], [1.131, 1.884, 0.131], [-1.19, 0.998, 1.428], [0.853, 1.182, 4.132], [-0.174, -1.748, 0.843], [-1.618, -0.869, 0.037]],
 "forces": [[2.07, -12.729, -1.096], [0.93, 4.275, -2.678], [-0.266, -2.705, 0.872], [-0.886, 0.634, 8.647], [-0.031, -1.895, -4.195], [4.901, -4.109, -3.13], [-11.563, 25.648, -13.834], [12.001, -35.188, 10.3], [-0.578, 9.444, 3.124], [7.615, 2.292, 2.132], [-0.345, 0.919, 1.11], [-3.71, 7.451, 0.1], [1.748, 2.941, -1.163], [-0.354, -0.413, 0.691], [-5.764, 4.021, 0.88], [0.593, -0.68, 0.891], [-1.18, 0.993, -1.182], [-5.181, -0.9, -1.469]]}

## N#C[C@@](O)(COc1ccccc1)c1ccncc1

Energy above the relaxed shape: 1.395 eV

{"atoms": ["N", "C", "C", "O", "C", "O", "C", "C", "C", "C", "C", "C", "C", "C", "C", "N", "C", "C", "H", "H", "H", "H", "H", "H", "H", "H", "H", "H", "H", "H"],
 "positions": [[-1.491, -2.828, 1.631], [-1.481, -1.738, 1.243], [-1.454, -0.349, 0.721], [-1.665, 0.567, 1.763], [-0.092, -0.097, 0.071], [0.853, -0.153, 1.116], [2.165, 0.075, 0.794], [3.065, 0.02, 1.857], [4.412, 0.235, 1.623], [4.873, 0.504, 0.336], [3.901, 0.515, -0.513], [2.608, 0.342, -0.496], [-2.529, -0.163, -0.331], [-3.166, 1.062, -0.468], [-4.093, 1.213, -1.493], [-4.407, 0.25, -2.363], [-3.787, -0.921, -2.215], [-2.849, -1.18, -1.223], [-0.858, 0.58, 2.29], [-0.114, 0.896, -0.387], [0.11, -0.852, -0.692], [2.69, -0.197, 2.847], [5.107, 0.191, 2.45], [5.925, 0.67, 0.157], [4.314, 0.762, -1.717], [1.923, 0.385, -1.329], [-2.957, 1.871, 0.213], [-4.61, 2.155, -1.62], [-4.057, -1.695, -2.921], [-2.401, -2.161, -1.143]],
 "forces": [[0.002, 0.069, -0.025], [-0.007, -0.069, 0.029], [0.014, -0.02, -0.035], [0.001, 0.022, 0.016], [0.028, 0.017, 0.031], [-0.014, -0.021, 0.124], [-0.952, -0.18, 0.293], [-0.012, -0.014, 0.092], [0.461, -0.097, 0.961], [2.272, -0.436, 4.581], [3.39, 2.219, -11.054], [-4.166, -0.882, 2.101], [0.011, -0.035, 0.006], [-0.023, 0.013, -0.026], [0.012, -0.016, 0.003], [-0.017, 0.044, 0.006], [0.022, -0.026, 0.005], [-0.007, 0.024, 0.012], [-0.002, -0.005, -0.01], [-0.005, 0.005, 0.002], [0.0, -0.019, -0.008], [0.012, 0.006, -0.031], [-0.044, -0.03, 0.124], [-0.256, 0.02, -0.326], [-1.115, -0.66, 3.242], [0.395, 0.073, -0.118], [0.001, 0.015, 0.012], [-0.004, 0.002, -0.003], [-0.004, -0.009, -0.007], [0.006, -0.009, -0.001]]}

## O=C(CBr)c1ccncc1

Energy above the relaxed shape: 6.066 eV

{"atoms": ["O", "C", "C", "Br", "C", "C", "C", "N", "C", "C", "H", "H", "H", "H", "H", "H"],
 "positions": [[1.851, 1.773, 0.432], [1.349, 0.906, -0.15], [2.255, -0.211, -1.259], [2.946, -1.857, -0.154], [0.185, 0.17, 0.281], [-0.713, 1.116, 0.995], [-2.11, 0.795, 1.28], [-2.653, -0.416, 0.838], [-1.983, -1.088, -0.319], [-0.495, -0.83, -0.53], [1.723, -0.261, -2.129], [3.051, 0.513, -1.263], [-0.452, 1.921, 1.558], [-2.802, 1.259, 1.961], [-2.505, -1.929, -0.561], [-0.164, -1.414, -1.036]],
 "forces": [[1.582, 3.129, 0.554], [1.471, -7.043, -1.338], [1.07, 2.997, 4.988], [-1.148, 1.859, -1.55], [-5.789, 2.445, -0.839], [-3.004, -4.27, -0.36], [1.768, -3.949, -1.905], [1.703, 0.767, -3.553], [3.95, 4.987, 5.844], [-10.672, 11.809, 12.254], [-1.058, -1.315, -2.241], [1.047, -0.632, -0.738], [1.774, 2.294, 0.828], [0.446, 0.701, 0.196], [-1.0, -2.101, -1.281], [7.86, -11.678, -10.86]]}

## CC(=O)N[C@@H]1C(=O)OC[C@@H]1CN

Energy above the relaxed shape: 11.139 eV

{"atoms": ["C", "C", "O", "N", "C", "C", "O", "O", "C", "C", "C", "N", "H", "H", "H", "H", "H", "H", "H", "H", "H", "H", "H", "H"],
 "positions": [[-0.386, -3.424, 0.068], [0.251, -2.115, -0.442], [0.81, -1.728, -1.504], [0.113, -1.336, 0.581], [0.852, 0.037, 0.576], [0.922, 0.854, 1.636], [0.713, 0.374, 2.898], [1.065, 2.008, 1.502], [0.881, 2.348, -0.088], [0.226, 0.873, -0.458], [-1.069, 1.027, -0.442], [-1.65, 2.044, -1.502], [0.63, -4.045, 0.316], [-1.061, -4.131, -0.632], [-0.793, -3.376, 1.16], [0.207, -1.482, 1.735], [1.899, -0.113, 0.267], [0.468, 3.022, -0.084], [1.955, 2.515, -0.368], [0.854, 0.991, -1.417], [-1.571, 1.174, 0.41], [-1.305, -0.088, -0.825], [-2.472, 2.108, -1.418], [-1.399, 1.706, -2.403]],
 "forces": [[1.558, -4.067, 0.104], [0.222, -1.43, -2.178], [-1.601, -1.678, 1.861], [2.524, 6.386, 8.14], [-0.054, -5.567, -6.954], [-2.936, -7.445, 13.706], [1.045, 0.951, -5.176], [1.121, 9.756, -3.238], [15.317, -23.259, 3.052], [11.607, 6.147, -2.545], [-9.089, -2.463, -7.294], [16.198, -2.259, 0.902], [-2.263, 0.881, -0.913], [1.67, 1.995, 1.485], [0.202, 0.386, -2.396], [-0.949, -0.566, -3.764], [-0.133, -0.388, -0.122], [-14.075, 21.568, -0.152], [-1.148, -0.4, -0.119], [-2.031, -1.966, 0.365], [-1.477, 0.604, 3.447], [-0.985, 2.017, 0.866], [-14.775, 0.996, 1.536], [0.051, -0.2, -0.611]]}

## NC[C@@H](O)/C=C/c1ccc(F)cc1

Energy above the relaxed shape: 0.575 eV

{"atoms": ["N", "C", "C", "O", "C", "C", "C", "C", "C", "C", "F", "C", "C", "H", "H", "H", "H", "H", "H", "H", "H", "H", "H", "H", "H"],
 "positions": [[0.406, -3.33, 2.988], [0.61, -2.027, 2.416], [0.433, -2.117, 0.895], [-0.815, -2.703, 0.617], [0.525, -0.827, 0.275], [-0.433, -0.207, -0.451], [-0.337, 1.118, -1.121], [0.709, 2.003, -0.963], [0.725, 3.213, -1.636], [-0.322, 3.545, -2.355], [-0.351, 4.782, -2.98], [-1.477, 2.733, -2.541], [-1.463, 1.472, -1.891], [0.182, -3.279, 3.973], [1.216, -3.904, 2.874], [1.572, -1.555, 2.627], [-0.206, -1.362, 2.771], [1.265, -2.775, 0.526], [-0.975, -3.412, 1.29], [1.53, -0.327, 0.391], [-1.363, -0.732, -0.583], [1.573, 1.718, -0.374], [1.541, 3.912, -1.541], [-2.298, 3.1, -3.128], [-2.297, 0.926, -1.954]],
 "forces": [[-0.435, -0.231, 0.363], [-0.712, 1.052, -0.27], [0.041, -2.093, 0.91], [-0.451, -0.925, 0.484], [1.095, 2.747, -1.299], [0.905, -0.071, 0.383], [-1.091, -1.204, 0.519], [0.67, -0.577, -0.053], [2.336, -0.186, 1.669], [-4.091, 1.326, -2.861], [0.168, -1.005, 0.517], [1.683, -0.555, 1.141], [3.033, 4.123, -0.564], [0.103, -0.045, -0.134], [0.395, -0.346, 0.042], [0.048, -0.017, 0.16], [0.571, -0.308, -0.082], [-0.474, 0.349, 0.045], [0.487, 0.954, -0.702], [-1.122, -0.509, -0.086], [-0.206, -0.089, -0.033], [-0.14, 0.059, 0.04], [0.1, -0.048, 0.042], [-0.173, -0.001, -0.093], [-2.74, -2.396, -0.141]]}